## Geometry and vibrations (calculated, isolated molecules, Å, at the energy minimum)

### C1C[C@H]2CO[C@H]3CCNC[C@@H]3[C@@H]2OCN1, C11H20N2O2

35
C1C[C@H]2CO[C@H]3CCNC[C@@H]3[C@@H]2OCN1
N -1.63 -2.95 0.61
H 2.05 2.96 -0.40
H -0.91 -2.07 -2.18
O 2.17 0.42 -0.71
C -2.32 -1.71 0.50
C -0.85 2.04 0.88
N -0.25 3.35 1.13
C -0.88 -3.47 -0.53
C 1.14 3.22 1.54
C -0.20 -2.43 -1.44
C -0.71 -0.18 -0.40
O -1.52 -0.54 0.70
C 1.49 -0.57 -1.47
H 0.59 -2.95 -1.99
C 2.00 2.42 0.55
H 2.24 -1.30 -1.76
C 0.37 -1.24 -0.69
H -0.29 3.90 0.28
H -1.09 -2.98 1.46
H -1.53 -4.09 -1.14
H 1.15 2.72 2.51
H 0.79 -1.57 0.27
H -3.08 -1.64 1.27
H -0.12 -4.13 -0.12
H -0.07 1.74 -1.09
H 1.41 0.47 1.22
C 1.38 1.06 0.29
C -0.08 1.20 -0.14
H -1.88 2.18 0.55
H 3.01 2.30 0.92
H 1.56 4.21 1.69
H 1.08 -0.12 -2.39
H -2.80 -1.66 -0.49
H -1.35 -0.11 -1.29
H -0.90 1.51 1.83

Frequencies (harmonic, cm-1): 42, 80, 116, 141, 184, 194, 216, 280, 305, 330, 355, 370, 376, 400, 426, 447, 480, 524, 578, 598, 625, 657, 735, 794, 799, 824, 864, 904, 920, 921, 945, 971, 983, 1001, 1017, 1042, 1062, 1080, 1088, 1109, 1127, 1132, 1149, 1154, 1160, 1185, 1189, 1210, 1222, 1248, 1252, 1270, 1282, 1304, 1309, 1321, 1332, 1343, 1351, 1362, 1367, 1376, 1391, 1394, 1396, 1402, 1404, 1418, 1420, 1430, 1482, 1490, 1495, 1500, 1500, 1501, 1515, 1522, 1525, 2947, 2963, 2973, 3012, 3017, 3020, 3029, 3031, 3033, 3036, 3058, 3061, 3081, 3086, 3088, 3095, 3110, 3113, 3503, 3583
Zero-point energy: 831.7 kJ/mol
Entropy at 298.15 K (vibrations below 60 cm^-1 counted as 60): 465.0 J/(mol K)
Rotational constants (GHz): 1.158, 0.425, 0.338

### C1C[C@H]2CO[C@@H]3CCNC[C@H]3[C@H]2OCN1, C11H20N2O2

35
C1C[C@H]2CO[C@@H]3CCNC[C@H]3[C@H]2OCN1
C -2.15 1.67 -0.55
H 0.34 0.51 2.29
H -1.94 0.46 3.10
C -0.50 -1.34 1.59
H 0.52 0.06 -2.46
C 2.34 -1.92 -2.26
O 0.67 -1.95 1.09
H -2.18 3.53 0.28
C 0.86 -1.60 -0.27
H 3.22 -2.43 -2.64
C 1.09 -0.10 -0.40
H -0.63 -1.71 2.60
C -0.05 0.71 0.20
C -2.07 2.19 1.86
N 2.52 -0.48 -2.41
H 1.50 -2.21 -2.89
H 1.61 1.33 -1.94
H 1.86 -3.43 -0.77
H -1.36 -1.66 0.99
H -2.57 0.14 1.51
H 3.38 -0.21 -1.93
H -3.11 2.38 2.17
C 2.05 -2.36 -0.82
C -1.80 0.70 2.05
C 1.40 0.26 -1.85
H 1.98 0.13 0.21
H -1.42 2.77 2.52
H -2.19 2.22 -1.49
H 0.27 1.75 0.28
H -0.04 -1.87 -0.84
N -1.82 2.61 0.48
C -0.44 0.19 1.59
H -3.10 1.16 -0.40
H 2.92 -2.15 -0.19
O -1.16 0.64 -0.69

Frequencies (harmonic, cm-1): 48, 84, 137, 150, 190, 216, 265, 282, 300, 316, 339, 352, 372, 400, 436, 478, 481, 518, 573, 586, 609, 695, 756, 798, 817, 840, 872, 895, 902, 926, 940, 959, 971, 1003, 1022, 1052, 1057, 1067, 1078, 1103, 1120, 1132, 1154, 1155, 1167, 1173, 1196, 1204, 1206, 1240, 1262, 1270, 1278, 1302, 1305, 1316, 1323, 1328, 1345, 1363, 1369, 1376, 1383, 1389, 1396, 1405, 1414, 1423, 1427, 1449, 1484, 1486, 1494, 1496, 1500, 1502, 1505, 1524, 1546, 2964, 2970, 2979, 2983, 2999, 3028, 3029, 3032, 3037, 3045, 3052, 3060, 3070, 3081, 3086, 3091, 3094, 3095, 3502, 3604
Zero-point energy: 831.9 kJ/mol
Entropy at 298.15 K (vibrations below 60 cm^-1 counted as 60): 460.2 J/(mol K)
Rotational constants (GHz): 1.205, 0.432, 0.348

### C1C[C@H]2COC[C@H]3SCSC[C@]23C1, C10H16OS2

29
C1C[C@H]2COC[C@H]3SCSC[C@]23C1
O 1.27 0.88 2.21
C -0.02 -0.90 1.21
C 0.24 -1.28 -1.25
C 1.21 1.65 1.03
H -1.02 1.31 -2.56
S -1.48 -1.93 1.50
H -0.78 0.74 2.40
C -0.73 1.64 -1.56
H 1.29 1.31 -2.34
H -1.18 2.62 -1.42
S -1.09 -2.49 -1.46
H 1.18 2.70 -1.29
H -1.57 1.16 0.39
H 0.86 -1.56 1.28
H 0.34 2.32 1.07
C -1.13 -3.15 0.21
H -0.19 -3.65 0.44
H -2.05 0.03 -0.85
H 2.12 0.29 -0.34
C 0.81 1.69 -1.44
H 0.34 -0.81 -2.23
H -1.94 -3.88 0.24
H 2.10 2.28 1.02
C -1.22 0.64 -0.50
C 0.00 -0.22 -0.16
H 1.17 -1.82 -1.04
C 0.10 0.10 2.36
C 1.16 0.80 -0.23
H 0.19 -0.43 3.30

Frequencies (harmonic, cm-1): 64, 98, 138, 188, 208, 239, 246, 301, 303, 338, 362, 371, 412, 464, 509, 580, 609, 686, 714, 722, 754, 782, 797, 820, 832, 860, 885, 910, 947, 973, 980, 1000, 1027, 1059, 1074, 1099, 1109, 1125, 1164, 1166, 1178, 1214, 1223, 1235, 1244, 1250, 1254, 1276, 1296, 1301, 1323, 1328, 1338, 1353, 1366, 1386, 1391, 1422, 1435, 1462, 1494, 1500, 1504, 1516, 1526, 2980, 2995, 3015, 3030, 3045, 3048, 3053, 3064, 3069, 3089, 3097, 3100, 3109, 3113, 3126, 3130
Zero-point energy: 656.7 kJ/mol
Entropy at 298.15 K (vibrations below 60 cm^-1 counted as 60): 441.2 J/(mol K)
Rotational constants (GHz): 0.943, 0.611, 0.438

### C1C[C@H]2COC[C@@H]3SCSC[C@]23C1, C10H16OS2

29
C1C[C@H]2COC[C@@H]3SCSC[C@]23C1
H 1.13 -1.54 0.10
H -1.45 -1.73 1.68
C -0.00 0.03 3.24
C -0.53 0.08 -1.34
O -1.77 -1.69 -0.31
S -0.28 1.67 2.54
C 0.11 0.33 0.07
H -0.57 -2.97 0.80
H 1.24 -0.37 -2.50
C 1.43 1.09 -0.23
H 0.42 0.18 4.23
H -1.78 -1.40 -2.30
C -0.88 -1.92 0.78
H 1.61 1.87 0.51
C -0.86 1.17 0.90
H 2.23 1.86 -2.11
H -1.37 0.77 -1.45
C -1.07 -1.33 -1.48
S 1.19 -0.98 2.33
C 1.28 1.61 -1.66
H -1.05 2.11 0.38
H -0.26 -2.05 -1.68
H 0.66 2.51 -1.67
H -0.95 -0.49 3.34
H 2.27 0.40 -0.17
H 0.14 0.73 -3.33
H -1.82 0.65 0.99
C 0.55 0.47 -2.35
C 0.38 -1.04 0.72

Frequencies (harmonic, cm-1): 62, 139, 155, 179, 189, 234, 267, 286, 305, 343, 371, 395, 415, 461, 492, 537, 584, 641, 686, 714, 748, 785, 812, 829, 859, 891, 901, 941, 950, 961, 987, 1001, 1021, 1052, 1072, 1100, 1107, 1122, 1149, 1154, 1160, 1211, 1213, 1231, 1252, 1261, 1277, 1287, 1300, 1307, 1318, 1341, 1349, 1354, 1364, 1374, 1394, 1415, 1441, 1466, 1494, 1497, 1512, 1513, 1519, 2983, 3015, 3018, 3028, 3035, 3040, 3041, 3046, 3058, 3093, 3094, 3103, 3104, 3105, 3113, 3129
Zero-point energy: 656.5 kJ/mol
Entropy at 298.15 K (vibrations below 60 cm^-1 counted as 60): 438.9 J/(mol K)
Rotational constants (GHz): 0.908, 0.594, 0.481

### C1C[C@H]2COCC[C@@H]2N1, C7H13NO

22
C1C[C@H]2COCC[C@@H]2N1
H 0.05 -1.60 -1.84
C 0.09 -0.35 0.66
H 0.39 1.49 1.73
H 2.05 -0.29 1.12
H 2.77 -1.49 -0.60
C -1.67 1.30 1.09
H -1.07 1.32 -2.13
H 1.50 -2.68 -0.37
N 1.36 -1.01 0.91
H -1.87 0.02 -1.22
H 1.41 -0.61 -2.36
C -1.12 0.82 -1.16
H 0.93 1.07 -0.67
O -1.52 1.81 -0.23
H -2.01 2.13 1.70
H -0.68 -1.14 0.62
H -0.55 0.29 2.64
C -0.37 0.70 1.64
H -2.44 0.52 1.10
C 0.83 -0.92 -1.49
C 0.21 0.24 -0.73
C 1.71 -1.61 -0.40

Frequencies (harmonic, cm-1): 98, 173, 211, 328, 332, 356, 440, 500, 514, 649, 684, 798, 806, 847, 890, 934, 941, 966, 982, 1008, 1021, 1099, 1113, 1126, 1145, 1156, 1190, 1203, 1240, 1252, 1275, 1284, 1312, 1326, 1341, 1349, 1355, 1384, 1395, 1410, 1422, 1469, 1488, 1500, 1503, 1510, 1522, 2969, 2975, 2983, 3015, 3035, 3046, 3063, 3092, 3098, 3105, 3114, 3118, 3497
Zero-point energy: 526.1 kJ/mol
Entropy at 298.15 K (vibrations below 60 cm^-1 counted as 60): 358.1 J/(mol K)
Rotational constants (GHz): 3.168, 1.398, 1.042

### C1C[C@H]2COCCO[C@H]2N1, C7H13NO2

23
C1C[C@H]2COCCO[C@H]2N1
H -1.32 1.00 0.86
H 0.78 1.14 -2.46
C 0.21 1.77 -1.77
H 2.45 1.05 0.40
C 0.90 -1.50 0.90
H -0.31 -2.36 2.50
C -0.86 0.06 0.55
H -2.28 -1.35 0.90
H 0.09 2.75 -2.23
C 0.63 0.01 0.89
H -1.65 0.98 -2.48
H 1.77 0.11 -0.94
O -1.09 -0.08 -0.86
N -1.40 -1.04 1.28
H -0.67 -3.01 0.90
C -1.16 1.16 -1.53
H 1.77 -1.77 1.50
H 1.07 -1.84 -0.12
H 0.75 0.42 1.89
O 0.95 1.96 -0.58
C 1.52 0.76 -0.09
H -1.77 1.86 -0.95
C -0.40 -2.10 1.44

Frequencies (harmonic, cm-1): 59, 102, 142, 266, 281, 334, 363, 410, 458, 554, 588, 613, 638, 765, 847, 874, 895, 905, 944, 960, 979, 997, 1034, 1100, 1108, 1130, 1142, 1166, 1174, 1187, 1236, 1247, 1286, 1299, 1304, 1309, 1330, 1359, 1373, 1396, 1405, 1409, 1424, 1430, 1463, 1489, 1496, 1499, 1511, 1540, 3004, 3010, 3014, 3033, 3037, 3051, 3057, 3073, 3087, 3089, 3091, 3116, 3595
Zero-point energy: 538.8 kJ/mol
Entropy at 298.15 K (vibrations below 60 cm^-1 counted as 60): 384.1 J/(mol K)
Rotational constants (GHz): 2.534, 1.151, 0.898